Calculated enthalpies of isomers (gas phase, 298.15 K):

C11H16N2O4S (±0.8 kcal/mol)

isomer	enthalpy above the lowest of these (kcal/mol)
CC(=O)OCNS(=O)(=O)c1cccc(N(C)C)c1	3.6
COc1ccc(CNC(=O)[C@@H](N)S(C)(=O)=O)cc1	3.2
COC(=O)[C@@]1(C)Cc2nscc2[C@H]([C@H](O)OC)N1	0.0
CC(C)(C)c1cccc(S(=O)(=O)NC[N+](=O)[O-])c1	58.8
CC(C)(C)CNS(=O)(=O)c1cccc([N+](=O)[O-])c1	61.2

C15H23N5S (±0.3 kcal/mol)

isomer	enthalpy above the lowest of these (kcal/mol)
NN[C@@H]1C[C@@H]2CCN[C@@H](/C=N\c3ccccc3)NC[C@@H]2S1	6.5
NN[C@@H]1C[C@@H]2CCN[C@H](/C=N/c3ccccc3)NC[C@H]2S1	1.0
NN[C@@H]1C[C@@H]2CCN[C@@H](/C=N/c3ccccc3)NC[C@H]2S1	0.0
NN[C@@H]1C[C@@H]2CCN[C@@H](/C=N/c3ccccc3)NC[C@@H]2S1	3.2

C7H11ClO (±0.4 kcal/mol)

isomer	enthalpy above the lowest of these (kcal/mol)
C=C(C)[C@@H](C=O)CCCl	5.0
CC(=O)[C@@H]1CC[C@H]1CCl	3.1
C=C(C)CC(=O)CCCl	0.0

C14H26N2O2 (±0.3 kcal/mol)

isomer	enthalpy above the lowest of these (kcal/mol)
COC(=O)N1C[C@@H]2[C@@H](CN)CC[C@H](C(C)(C)C)[C@H]21	4.6
COC(=O)N1C[C@@H]2[C@@H](CN)CC[C@@H](C(C)(C)C)[C@H]21	8.7
COC(=O)N1C[C@@H]2[C@H](CN)CC[C@@H](C(C)(C)C)[C@@H]21	0.0
COC(=O)N1C[C@@H]2[C@@H](CN)CC[C@H](C(C)(C)C)[C@@H]21	0.6

C8H7F2NO2 (±0.6 kcal/mol)

isomer	enthalpy above the lowest of these (kcal/mol)
N#C[C@@](O)(CC(F)F)c1ccco1	1.4
C=CC(F)(F)C(=O)c1ncoc1C	0.0
O=C(O)[C@@H](NF)c1ccc(F)cc1	12.1

C13H15NO2S (±0.3 kcal/mol)

isomer	enthalpy above the lowest of these (kcal/mol)
O=C(N[C@@]12OCC[C@@H]1CCS2)c1ccccc1	0.0
O=C(N[C@@]12OCC[C@H]1CCS2)c1ccccc1	15.6